Computed tautomers (gas phase, 298.15 K, from a machine-learned potential, ±0.018 eV)

tautomer A          tautomer B          ΔH (A to B) (eV)  ΔG (A to B) (eV)
NC(=O)C=C(O)C(=O)O  NC(=O)CC(=O)C(=O)O  0.189             0.150
N=C(O)CC(=O)C(=O)O  NC(=O)CC(=O)C(=O)O  -0.563            -0.571
N=C(O)C=C(O)C(=O)O  NC(=O)CC(=O)C(=O)O  -0.385            -0.443
NC(O)=CC(=O)C(=O)O  NC(=O)CC(=O)C(=O)O  0.080             0.033